## Computed reaction enthalpies from bond strengths (isolated molecules, 298.15 K, bond dissociation enthalpies in kcal/mol, machine-learned potential, ±0.6 kcal/mol)

O=[N+]([O-])c1ccc2cc(F)oc2c1 + hydrogen chloride (Cl) → O=[N+]([O-])c1ccc2c(Cl)c(F)oc2c1 + hydrogen ([H][H]); broken C-H in O=[N+]([O-])c1ccc2cc(F)oc2c1 122.6, Cl-H in hydrogen chloride (Cl) 103.0; formed C-Cl in O=[N+]([O-])c1ccc2c(Cl)c(F)oc2c1 101.2, H-H in hydrogen ([H][H]) 104.1; ΔH 225.6 - 205.3 = 20.3 kcal/mol